**Computed tautomeric equilibria (gas phase, 298.15 K, ±1.7 kJ/mol)**

tautomer A: tautomer B, ΔH (A to B) (kJ/mol), ΔG (A to B) (kJ/mol), B at equilibrium (%)
CN(C)CC(N)CC=O: CN(C)CC(N)C=CO, 27.4, 29.8, <1
CN(C)CC(N)C[N+](=O)[O-]: CN(C)CC(N)C=[N+]([O-])O, 49.5, 49.2, <1
COC(=O)CC(N)CBr: COC(O)=CC(N)CBr, 94.0, 94.8, <1